Geometry (computed, isolated molecules, Å, at the energy minimum):

**CC(C)(C)/C=C\[C@H](C=O)C(F)F, C9H14F2O**

26
C9H14F2O
F 2.05 1.58 -1.97
F 2.67 2.76 -0.24
O 3.52 0.52 1.69
C -0.68 -1.67 0.73
H -1.10 -2.63 0.45
H 0.44 2.37 0.76
C 2.36 0.32 1.47
H -3.20 -1.62 -0.24
H -1.37 -1.75 -1.91
C 2.58 1.50 -0.72
H 0.06 -0.72 -1.80
H 1.50 -0.28 -0.36
C 1.66 0.67 0.16
H 3.58 1.09 -0.79
C 0.35 1.35 0.43
H -3.10 -0.52 1.13
H -1.69 1.49 0.60
H -0.87 -1.51 1.79
C -0.88 0.82 0.34
H -1.49 -0.01 -2.20
H 1.70 -0.16 2.22
H -3.34 0.12 -0.50
C -2.83 -0.65 0.08
H 0.40 -1.74 0.59
C -1.00 -0.77 -1.59
C -1.32 -0.56 -0.11

Rotational constants (GHz): 1.440, 0.541, 0.465

**CC(C)(C)/C=C/C(C=O)C=O, C9H14O2**

25
C9H14O2
C 1.90 0.78 -1.49
H -0.13 0.50 2.72
C -2.25 -0.78 0.31
H -0.49 1.23 -0.30
H -1.74 -0.22 2.93
C -0.05 0.28 0.00
H 2.97 0.63 -1.36
O 1.12 2.98 -2.10
C -0.89 -0.52 0.96
H -0.88 -2.40 2.02
H -2.74 0.16 0.05
H -1.55 1.27 2.00
O 2.27 -0.23 -3.63
C -0.24 -1.86 1.33
C -1.09 0.31 2.23
H -2.15 -1.37 -0.59
H 1.60 -1.01 -0.23
C 1.52 0.35 -2.89
H 0.73 -1.71 1.81
C 1.61 2.25 -1.27
H -0.10 -2.48 0.44
H -2.90 -1.31 1.00
C 1.14 -0.06 -0.49
H 0.48 0.58 -3.18
H 1.86 2.63 -0.27

Rotational constants (GHz): 1.748, 0.566, 0.498

**CC(C)(C)/C=C\C(C=O)C=O, C9H14O2**

25
C9H14O2
H -0.00 3.39 -0.54
C 0.87 -2.85 1.75
C 0.59 -1.74 0.75
C -0.27 1.25 -0.34
H -2.16 1.35 -1.41
C -0.38 2.69 0.20
C 0.27 -2.44 -0.57
H -1.20 -1.31 1.91
H 1.80 -3.41 1.56
H 1.53 -1.22 0.59
C -1.11 1.14 -1.61
H -1.42 2.94 0.42
C -0.89 0.34 0.70
C 1.19 0.97 -0.67
H 0.20 2.81 1.11
H -0.77 -2.82 -0.65
O 0.15 -3.14 2.67
H 1.33 0.01 -1.17
H 1.55 1.74 -1.35
H -0.76 1.85 -2.36
H 1.81 1.00 0.23
H -1.79 0.76 1.13
H -1.04 0.13 -2.03
O 1.06 -2.57 -1.47
C -0.55 -0.87 1.16

Rotational constants (GHz): 1.712, 0.663, 0.554

**CC(C)(C)/C=C\[C@H](C=O)CCO, C10H18O2**

30
C10H18O2
H 3.45 -0.45 -0.90
H -0.89 -2.58 2.22
H 1.09 1.06 -0.06
C -2.17 -0.18 2.23
H 0.41 -0.57 2.85
C 1.44 0.77 -2.16
O 2.60 -0.90 -0.80
C -1.41 -0.13 -0.09
H -2.00 -2.54 0.85
H 2.41 -1.03 -2.87
H -0.25 -2.52 0.57
O 0.78 3.48 -1.93
H 0.32 0.92 1.93
H 0.97 -1.31 -1.89
C -1.05 -2.16 1.22
H 2.33 1.40 -2.24
C -1.05 -0.63 1.29
C 1.85 -0.68 -1.99
C 0.58 1.26 -1.00
H 1.12 -0.51 1.24
H 0.90 0.89 -3.10
H -0.23 3.17 -0.23
H -3.15 -0.52 1.88
H -2.40 -0.48 -0.40
H -2.20 0.91 2.31
C 0.37 2.75 -1.06
C 0.28 -0.16 1.85
H -1.32 0.77 -1.94
C -0.78 0.60 -1.01
H -2.00 -0.59 3.23

Rotational constants (GHz): 1.160, 0.597, 0.465